# Calculated isomers of C11H15N3O (gas phase, 298.15 K, ±1 kJ/mol)

isomer	relative enthalpy (kJ/mol)
CN(C)[C@H]1c2cccnc2CN[C@@H]1C=O	0
CN(C)[C@H]1c2cccnc2CN[C@H]1C=O	0